Computed effects of one substituent (gas phase, 298.15 K, from a machine-learned potential, ±0.6 kcal/mol):

**Bond dissociation enthalpy**

substituent,molecule,product,bond dissociation enthalpy (kcal/mol)
acetyl,C=CCOCC(C)=O,C=CCO[CH]C(C)=O + [H],84.2
carboxy,C=CCOCC(=O)O,C=CCO[CH]C(=O)O + [H],87.7
methoxycarbonyl,C=CCOCC(=O)OC,C=CCO[CH]C(=O)OC + [H],88.3
cyano,C=CCOCC#N,C=CCO[CH]C#N + [H],88.6
amino,C=CCOCN,C=CCO[CH]N + [H],94.9
methyl,C=CCOCC,C=CCO[CH]C + [H],95.2
chloro,C=CCOCCl,C=CCO[CH]Cl + [H],97.0
bromo,C=CCOCBr,C=CCO[CH]Br + [H],97.3

substituent,molecule,product,bond dissociation enthalpy (kcal/mol)
hydroxymethyl,CC(C)C(N)C(=O)OCCO,CC(C)[C](N)C(=O)OCCO + [H],78.5
cyano,CC(C)C(N)C(=O)OCC#N,CC(C)[C](N)C(=O)OCC#N + [H],79.0
formyl,CC(C)C(N)C(=O)OCC=O,CC(C)[C](N)C(=O)OCC=O + [H],79.1
isopropyl,CC(C)COC(=O)C(N)C(C)C,CC(C)COC(=O)[C](N)C(C)C + [H],80.1
phenyl,CC(C)C(N)C(=O)OCc1ccccc1,CC(C)[C](N)C(=O)OCc1ccccc1 + [H],80.3
chloro,CC(C)C(N)C(=O)OCCl,CC(C)[C](N)C(=O)OCCl + [H],80.4
hydroxy,CC(C)C(N)C(=O)OCO,CC(C)[C](N)C(=O)OCO + [H],83.0
dimethylamino,CC(C)C(N)C(=O)OCN(C)C,CC(C)[C](N)C(=O)OCN(C)C + [H],84.1

**Deprotonation enthalpy**

substituent,molecule,product,deprotonation enthalpy (kcal/mol)
nitro,CN(C[N+](=O)[O-])C(=O)CC(=O)O,CN([CH-][N+](=O)[O-])C(=O)CC(=O)O,331.8
formyl,CN(CC=O)C(=O)CC(=O)O,CN([CH-]C=O)C(=O)CC(=O)O,333.9
acetyl,CC(=O)CN(C)C(=O)CC(=O)O,CC(=O)[CH-]N(C)C(=O)CC(=O)O,337.6
carboxy,CN(CC(=O)O)C(=O)CC(=O)O,CN([CH-]C(=O)O)C(=O)CC(=O)O,342.0
methoxycarbonyl,COC(=O)CN(C)C(=O)CC(=O)O,COC(=O)[CH-]N(C)C(=O)CC(=O)O,343.2
methylsulfonyl,CN(CS(C)(=O)=O)C(=O)CC(=O)O,CN([CH-]S(C)(=O)=O)C(=O)CC(=O)O,347.7
cyano,CN(CC#N)C(=O)CC(=O)O,CN([CH-]C#N)C(=O)CC(=O)O,347.9
carbamoyl,CN(CC(N)=O)C(=O)CC(=O)O,CN([CH-]C(N)=O)C(=O)CC(=O)O,352.7